Computed electron affinities of radicals (gas phase, 298.15 K, from a machine-learned potential, ±0.6 kcal/mol)

radical: anion; electron affinity (kcal/mol)
CS(=O)(=O)c1cccc(C=CC[NH])c1: CS(=O)(=O)c1cccc(C=CC[NH-])c1; 34.4
[CH2]S(=O)(=O)c1cccc(C=CCN)c1: [CH2-]S(=O)(=O)c1cccc(C=CCN)c1; 56.3
[CH2]S(=O)(=O)c1cccc(C=CC[N+](=O)[O-])c1: [CH2-]S(=O)(=O)c1cccc(C=CC[N+](=O)[O-])c1; 60.4